Relaxed molecules: calculated positions (bohr); atoms in the order of the SMILES, hydrogens last

31
C14H16O
O 4.274 -6.735 -3.559
C 4.044 -6.499 -6.213
C 2.146 -4.457 -6.954
C 3.018 -1.913 -6.096
C 2.076 -0.684 -4.084
C 3.039 1.731 -3.221
C 2.230 3.032 -1.177
C 0.256 2.268 0.547
C -0.408 3.681 2.559
C -2.357 3.091 4.426
C -3.935 0.972 4.248
C -5.749 0.498 6.079
C -6.033 2.126 8.128
C -4.486 4.237 8.326
C -2.668 4.711 6.491
H 4.619 -5.079 -2.895
H 5.882 -6.095 -7.076
H 3.414 -8.336 -6.893
H 0.324 -4.911 -6.105
H 1.920 -4.485 -9.007
H 4.588 -1.070 -7.116
H 0.514 -1.536 -3.069
H 4.560 2.537 -4.331
H 3.140 4.819 -0.758
H -0.697 0.492 0.200
H 0.599 5.442 2.865
H -3.754 -0.310 2.669
H -6.952 -1.143 5.908
H -7.452 1.751 9.549
H -4.691 5.516 9.905
H -1.465 6.357 6.650

SMILES: OCC/C=C/C=C\C=C\c1ccccc1

17
C4H9NO2S
C 1.071 -2.773 3.077
S -0.684 0.098 3.643
C 0.620 2.187 1.284
C -0.241 1.646 -1.424
N -2.954 1.258 -1.728
C 1.210 -0.614 -2.518
O 3.454 -0.864 -2.277
O -0.231 -2.247 -3.782
H 0.485 -3.721 1.353
H 3.081 -2.367 2.996
H 0.680 -3.997 4.681
H -0.020 4.064 1.840
H 2.675 2.140 1.375
H 0.334 3.246 -2.596
H -3.849 2.876 -2.193
H -3.692 0.619 -0.075
H -1.942 -1.551 -3.656

SMILES: CSC[C@H](N)C(=O)O

11
C4H3FN2O
N 2.087 2.942 3.156
C 1.155 1.004 2.776
C -0.042 -1.416 2.216
C -1.005 -1.609 -0.493
O -2.883 -2.760 -1.021
N 0.646 -0.587 -2.306
C 0.331 1.575 -3.193
F -1.554 3.099 -2.521
H 1.338 -2.922 2.499
H -1.631 -1.747 3.475
H 1.557 2.424 -4.589

SMILES: N#CCC(=O)/N=C\F